# Calculated geometry (isolated molecules, Å, at the energy minimum)

## FC(F)(F)C/C=N/CCc1ccccc1, C11H12F3N

Rotational constants (GHz): 0.965, 0.307, 0.266

27
C11H12F3N
F -4.81 0.52 -0.22
H 0.43 -1.85 1.43
H 2.68 2.31 1.88
H -2.82 -0.72 -1.35
C 1.37 2.01 -1.23
C 2.30 1.84 0.98
C 2.27 0.46 0.89
H 1.88 3.70 -0.01
H 0.41 -3.27 0.36
H 1.66 -2.01 -1.36
C -3.78 -0.04 0.42
C -1.40 -0.76 0.23
H 0.96 0.14 -2.21
H -2.32 0.88 -0.77
F -3.53 0.70 1.51
C 1.85 2.62 -0.08
H 1.03 2.60 -2.06
C -2.57 -0.14 -0.47
F -4.18 -1.25 0.84
C 1.34 0.62 -1.32
C 1.79 -0.17 -0.26
N -0.75 -1.71 -0.32
H 2.62 -0.14 1.72
C 1.69 -1.67 -0.32
H -1.12 -0.35 1.20
H 2.55 -2.13 0.16
C 0.43 -2.18 0.38

## CC(C)(C)C(=O)c1ncsc1OC(F)(F)F, C9H10F3NO2S

Rotational constants (GHz): 0.753, 0.354, 0.268

26
C9H10F3NO2S
H 0.92 2.17 1.58
C -0.26 0.03 -1.01
H 0.30 -1.31 2.82
H 2.32 -0.76 -0.31
C 1.62 1.43 1.18
H 1.59 -2.01 0.71
N 0.80 0.51 -1.73
S -0.95 -0.22 -3.47
O -1.36 -0.10 1.04
C 1.03 0.02 1.27
F -4.51 -0.97 -0.77
F -3.99 -0.14 -2.68
C 0.73 -0.31 2.72
F -3.45 0.90 -0.89
H 1.26 0.79 -3.76
C 2.02 -1.01 0.70
O -2.44 -1.03 -1.37
C -0.28 -0.02 0.49
C -3.59 -0.30 -1.42
C -1.30 -0.41 -1.79
H 1.86 1.70 0.15
C 0.57 0.45 -3.01
H 2.53 1.47 1.77
H 2.91 -1.02 1.33
H 0.02 0.40 3.15
H 1.65 -0.27 3.30

## CN/C(C)=C/c1nonc1NC, C7H12N4O

Rotational constants (GHz): 1.522, 0.561, 0.420

24
C7H12N4O
H -1.57 0.54 4.02
N -0.43 -0.41 2.50
H -0.15 -0.57 -3.67
H 0.10 2.27 -1.75
N 0.11 -0.86 -2.75
C 0.27 -0.13 -0.49
H 0.03 1.57 -3.38
C 0.50 1.49 -2.41
C 0.18 0.68 1.94
C -0.22 -2.21 -2.38
N 0.57 1.73 2.61
H 0.00 -0.10 4.50
O 1.18 2.55 1.69
H -1.10 -0.83 1.88
H -0.33 -2.81 -3.28
H -1.33 -1.22 4.18
C 0.27 0.13 -1.82
H -1.15 -2.27 -1.80
H 0.10 -1.14 -0.14
N 1.15 1.99 0.43
C -0.87 -0.28 3.88
C 0.54 0.84 0.55
H 0.58 -2.65 -1.77
H 1.56 1.68 -2.52

## NC(=O)[C@H]1C(=O)NC(=O)[C@H]1F, C5H5FN2O3

Rotational constants (GHz): 1.821, 0.990, 0.708

16
C5H5FN2O3
O -0.08 3.27 -0.63
C -0.81 -0.11 -0.93
C 0.71 -1.33 0.85
N -0.20 -2.33 0.81
H 1.28 -0.35 -0.93
H -0.92 -2.34 0.11
C -0.14 2.08 -0.51
O -1.52 -1.01 -1.32
N -1.03 1.23 -1.17
C 0.50 -0.21 -0.17
H -1.79 1.57 -1.74
F 0.02 1.24 1.65
H 1.70 1.51 0.56
O 1.66 -1.28 1.59
H -0.05 -3.11 1.42
C 0.67 1.18 0.43

## NC(=O)[C@H]1C(=O)NC(=O)[C@@H]1F, C5H5FN2O3

Rotational constants (GHz): 1.677, 0.967, 0.692

16
C5H5FN2O3
C 0.21 -0.52 0.04
O 1.82 1.26 -0.43
H 0.52 2.42 1.52
F -0.96 -1.56 1.85
H 1.61 -0.10 -2.05
O -1.45 1.15 2.74
H 0.59 -0.79 -3.27
N 0.82 -0.67 -2.30
N 0.23 1.51 1.20
C 0.88 0.84 0.20
C -0.81 0.80 1.79
C -0.18 -0.84 -1.41
H 0.92 -1.27 0.36
O -1.29 -1.26 -1.68
H -1.92 -0.49 0.45
C -0.97 -0.49 0.99

## CC(=O)Oc1cc(C(F)(F)F)on1, C6H4F3NO3

Rotational constants (GHz): 2.089, 0.389, 0.352

17
C6H4F3NO3
C 1.22 -0.69 1.70
C -0.60 0.63 -0.31
H -0.75 1.29 0.52
C 0.10 -0.61 -0.37
O -0.62 -0.26 -2.35
F -2.94 1.35 -2.78
O 1.17 0.50 1.85
F -2.14 2.78 -1.37
O 0.70 -1.34 0.60
H 1.08 -2.44 2.90
H 2.64 -2.20 2.12
C -1.82 1.84 -2.26
F -1.13 2.41 -3.25
C -1.02 0.77 -1.59
C 1.82 -1.69 2.63
H 2.19 -1.19 3.51
N 0.10 -1.14 -1.57